Calculated reaction thermochemistry (gas phase, 298.15 K, ±3 kJ/mol)

| reaction | type | reaction enthalpy (kJ/mol) | Gibbs energy of reaction (kJ/mol) |
| --- | --- | --- | --- |
| CC(=N)OCC(F)F + chlorine, ClCl -> N=C(CCl)OCC(F)F + hydrogen chloride, Cl | chlorination of a saturated carbon | -107 | -104 |
| CC(=N)OCC(F)F + methane, C -> CCOC(C)=N + FCF | exchange of groups with methane | 27 | 19 |
| CC(=O)Nc1ccc2ccc(O)nc2c1 + methane, C -> ethane, CC + O=CNc1ccc2ccc(O)nc2c1 | exchange of groups with methane | 36 | 36 |
| CC(=O)Nc1ccc2ccc(O)nc2c1 + chlorine, ClCl -> O=C(CCl)Nc1ccc2ccc(O)nc2c1 + hydrogen chloride, Cl | chlorination of a saturated carbon | -112 | -107 |
| C=C(C)CC(O)(CCl)OC -> C=C(C)C=C(CCl)OC + water, O | loss of water | 64 | 14 |
| C=C(C)CC(O)(CCl)OC + water, O -> COC(O)(CCl)CC(C)CO | addition of water to the C=C bond | -34 | 17 |
| N#Cc1nc(C(N)=O)c[nH]1 + water, O -> ammonia, N + N#Cc1nc(C(=O)O)c[nH]1 | hydrolysis of the C(=O)-N bond | 21 | 23 |
| N#Cc1nc(C(N)=O)c[nH]1 + nitric acid, O[N+](=O)[O-] -> N#Cc1nc(C(N)=O)c([N+](=O)[O-])[nH]1 + water, O | nitration of the aromatic ring with nitric acid | -71 | -65 |
| CSCCc1cccc(C=O)c1 + hydrogen peroxide, OO -> CSCCc1cccc(C(=O)O)c1 + water, O | oxidation of the C(=O)-H group with hydrogen peroxide | -365 | -359 |
| CSCCc1cccc(C=O)c1 + chlorine, ClCl -> CSCC(Cl)c1cccc(C=O)c1 + hydrogen chloride, Cl | chlorination of a saturated carbon | -125 | -122 |
| FC(F)(F)c1cncc(C2CC2)c1 + chlorine, ClCl -> FC(F)(F)c1cnc(Cl)c(C2CC2)c1 + hydrogen chloride, Cl | chlorination of the aromatic ring | -125 | -122 |
| FC(F)(F)c1cncc(C2CC2)c1 + chlorine, ClCl -> FC(F)(F)c1cncc(C2(Cl)CC2)c1 + hydrogen chloride, Cl | chlorination of a saturated carbon | -113 | -110 |
| CC(=O)Oc1cccnc1Br + methane, C -> ethane, CC + O=COc1cccnc1Br | exchange of groups with methane | 46 | 45 |
| CC(=O)Oc1cccnc1Br + water, O -> acetic acid, CC(=O)O + Oc1cccnc1Br | hydrolysis of the C(=O)-O bond | -22 | -27 |
| C=CC(F)OCC=Cc1ccco1 + chlorine, ClCl -> C=CC(F)OC(Cl)C=Cc1ccco1 + hydrogen chloride, Cl | chlorination of a saturated carbon | -133 | -131 |
| C=CC(F)OCC=Cc1ccco1 + chlorine, ClCl -> C=CC(F)(Cl)OCC=Cc1ccco1 + hydrogen chloride, Cl | chlorination of a saturated carbon | -127 | -123 |